Relaxed molecules: calculated positions (Å); atoms in the order of the SMILES, hydrogens last

# [N-]=[N+]=CC/C=C/CCc1ccccc1

atom	x (Å)	y (Å)	z (Å)
N1	-3.02	-0.40	-1.71
N2	-2.17	-1.14	-1.87
C3	-1.22	-2.02	-2.01
C4	-0.78	-2.80	-0.80
C5	0.17	-2.04	0.07
C6	-0.11	-1.61	1.30
C7	0.80	-0.77	2.14
C8	0.33	0.70	2.21
C9	0.41	1.37	0.87
C10	1.63	1.87	0.40
C11	1.73	2.45	-0.86
C12	0.60	2.54	-1.68
C13	-0.62	2.05	-1.22
C14	-0.71	1.47	0.04
H15	-0.72	-2.02	-2.96
H16	-1.66	-3.10	-0.21
H17	-0.32	-3.72	-1.16
H18	1.14	-1.79	-0.36
H19	-1.09	-1.84	1.72
H20	0.85	-1.17	3.15
H21	1.81	-0.80	1.72
H22	-0.69	0.73	2.58
H23	0.95	1.23	2.92
H24	2.50	1.80	1.03
H25	2.68	2.83	-1.20
H26	0.68	2.99	-2.66
H27	-1.50	2.11	-1.85
H28	-1.66	1.09	0.38

Double bonds: N1=N2, N2=C3, C5=C6
Aromatic bonds: C9:C10, C9:C14, C10:C11, C11:C12, C12:C13, C13:C14

# OCC[C@@H]1CC[C@H]([C@H]2CO2)CC1

atom	x (Å)	y (Å)	z (Å)
O1	1.50	-3.75	-0.56
C2	1.94	-2.61	0.17
C3	0.73	-1.92	0.76
C4	-0.33	-1.51	-0.27
C5	0.21	-0.53	-1.32
C6	0.51	0.85	-0.74
C7	-0.72	1.44	-0.07
C8	-0.42	2.78	0.52
C9	-0.63	4.02	-0.23
O10	-1.54	3.63	0.80
C11	-1.27	0.49	1.00
C12	-1.55	-0.89	0.42
H13	2.27	-4.19	-0.92
H14	2.62	-2.91	0.98
H15	2.49	-1.92	-0.48
H16	1.08	-1.07	1.34
H17	0.26	-2.61	1.47
H18	-0.64	-2.42	-0.78
H19	1.09	-0.94	-1.81
H20	-0.55	-0.42	-2.10
H21	0.86	1.52	-1.53
H22	1.32	0.78	-0.01
H23	-1.50	1.58	-0.83
H24	0.33	2.79	1.30
H25	-0.04	4.90	-0.01
H26	-1.03	3.96	-1.24
H27	-0.54	0.41	1.81
H28	-2.18	0.91	1.43
H29	-1.91	-1.56	1.20
H30	-2.36	-0.81	-0.32

# C=CC/C=C/N(C)C

atom	x (Å)	y (Å)	z (Å)
C1	-3.28	1.80	1.18
C2	-2.06	1.74	0.65
C3	-1.68	0.89	-0.52
C4	-0.62	-0.12	-0.17
C5	0.56	-0.17	-0.81
N6	1.58	-1.10	-0.63
C7	1.42	-2.01	0.48
C8	2.92	-0.57	-0.76
H9	-3.50	2.43	2.03
H10	-4.09	1.22	0.77
H11	-1.26	2.33	1.09
H12	-2.57	0.39	-0.90
H13	-1.31	1.52	-1.33
H14	-0.85	-0.82	0.62
H15	0.78	0.55	-1.59
H16	2.24	-2.73	0.47
H17	0.49	-2.56	0.37
H18	1.41	-1.49	1.45
H19	3.20	0.05	0.11
H20	3.63	-1.38	-0.85
H21	2.98	0.05	-1.65

Double bonds: C1=C2, C4=C5

# CCC/C=C/c1ccncc1

atom	x (Å)	y (Å)	z (Å)
C1	3.45	-2.59	0.31
C2	2.01	-2.10	0.25
C3	1.89	-0.61	0.55
C4	0.47	-0.13	0.55
C5	-0.01	0.79	-0.29
C6	-1.40	1.26	-0.33
C7	-1.83	2.06	-1.40
C8	-3.14	2.50	-1.44
N9	-4.06	2.21	-0.51
C10	-3.64	1.46	0.52
C11	-2.35	0.97	0.65
H12	3.88	-2.41	1.29
H13	4.06	-2.06	-0.42
H14	3.52	-3.65	0.10
H15	1.58	-2.30	-0.73
H16	1.40	-2.66	0.97
H17	2.34	-0.41	1.53
H18	2.47	-0.04	-0.18
H19	-0.19	-0.60	1.27
H20	0.66	1.23	-1.02
H21	-1.14	2.33	-2.19
H22	-3.48	3.11	-2.26
H23	-4.38	1.24	1.27
H24	-2.09	0.38	1.52

Double bond: C4=C5
Aromatic bonds: C6:C7, C6:C11, C7:C8, C8:N9, N9:C10, C10:C11

# CP(C)C(=O)CC(=O)C#N

atom	x (Å)	y (Å)	z (Å)
C1	0.52	2.48	-0.78
P2	1.16	0.77	-0.64
C3	1.80	0.75	1.09
C4	-0.45	-0.09	-0.38
O5	-1.49	0.33	-0.84
C6	-0.42	-1.42	0.37
C7	-1.73	-2.14	0.20
O8	-2.54	-2.29	1.08
C9	-1.97	-2.69	-1.15
N10	-2.11	-3.14	-2.20
H11	-0.09	2.76	0.08
H12	1.36	3.16	-0.87
H13	-0.08	2.55	-1.68
H14	1.08	1.13	1.81
H15	2.11	-0.26	1.36
H16	2.69	1.38	1.12
H17	0.41	-2.03	-0.01
H18	-0.26	-1.24	1.43

Double bonds: C4=O5, C7=O8
Triple bond: C9#N10

# CN(C)c1ccc(C(=O)O)cc1

atom	x (Å)	y (Å)	z (Å)
C1	0.38	1.86	-2.35
N2	0.29	1.80	-0.91
C3	1.01	2.80	-0.15
C4	0.03	0.58	-0.31
C5	0.19	0.40	1.08
C6	-0.12	-0.81	1.68
C7	-0.57	-1.88	0.92
C8	-0.90	-3.19	1.51
O9	-1.30	-4.15	0.90
O10	-0.72	-3.22	2.85
C11	-0.71	-1.72	-0.46
C12	-0.41	-0.52	-1.07
H13	-0.56	1.56	-2.81
H14	1.18	1.21	-2.75
H15	0.59	2.88	-2.64
H16	2.01	2.46	0.16
H17	0.46	3.09	0.74
H18	1.13	3.68	-0.77
H19	0.54	1.21	1.70
H20	0.01	-0.92	2.74
H21	-0.97	-4.11	3.12
H22	-1.05	-2.56	-1.05
H23	-0.52	-0.44	-2.14

Double bond: C8=O9
Aromatic bonds: C4:C5, C4:C12, C5:C6, C6:C7, C7:C11, C11:C12

# CCc1cc(=O)[nH]c(=O)[nH]1

atom	x (Å)	y (Å)	z (Å)
C1	-0.47	2.20	-1.35
C2	0.53	1.57	-0.39
C3	0.19	0.17	0.04
C4	-0.89	-0.53	-0.35
C5	-1.12	-1.87	0.15
O6	-2.06	-2.58	-0.14
N7	-0.13	-2.34	1.02
C8	0.99	-1.66	1.44
O9	1.81	-2.12	2.21
N10	1.10	-0.39	0.91
H11	-0.54	1.63	-2.27
H12	-1.46	2.26	-0.90
H13	-0.15	3.21	-1.60
H14	0.63	2.18	0.51
H15	1.52	1.54	-0.85
H16	-1.62	-0.12	-1.02
H17	-0.24	-3.27	1.38
H18	1.91	0.12	1.21

Double bonds: C5=O6, C8=O9
Aromatic bonds: C3:C4, C3:N10, C4:C5, C5:N7, N7:C8, C8:N10

# C=C(/C=C\CO)CCl

atom	x (Å)	y (Å)	z (Å)
C1	0.65	-1.86	0.00
C2	-0.26	-1.01	0.47
C3	-1.11	-0.16	-0.39
C4	-0.66	0.79	-1.22
C5	0.76	1.23	-1.36
O6	0.89	2.60	-0.99
C7	-0.49	-0.87	1.94
Cl8	0.05	0.74	2.51
H9	0.81	-1.98	-1.06
H10	1.26	-2.46	0.67
H11	-2.18	-0.31	-0.29
H12	-1.38	1.37	-1.78
H13	1.42	0.60	-0.76
H14	1.08	1.18	-2.40
H15	0.63	2.67	-0.07
H16	-1.55	-0.94	2.20
H17	0.07	-1.61	2.51

Double bonds: C1=C2, C3=C4